Enthalpies of homolysis of N#CC(=O)C(=O)c1ccco1, computed (gas phase, 298.15 K, ±2 kJ/mol):

| bond | radicals formed | enthalpy of homolysis (kJ/mol) |
| --- | --- | --- |
| C-C | [C]#N + O=[C]C(=O)c1ccco1 | 424 |
| C-C | N#C[C]=O + O=[C]c1ccco1 | 310 |
| C-C | N#CC(=O)[C]=O + [c]1ccco1 | 436 |
| C-H | N#CC(=O)C(=O)c1[c]cco1 + hydrogen atom ([H]) | 504 |
| C-H | N#CC(=O)C(=O)c1c[c]co1 + hydrogen atom ([H]) | 505 |
| C-H | N#CC(=O)C(=O)c1cc[c]o1 + hydrogen atom ([H]) | 502 |